**Computed enthalpies of homolysis (isolated molecules, 298.15 K, machine-learned potential, ±2 kJ/mol)**

**O=S(=O)(NCCO)c1cccc(CO)c1**

| bond | radicals formed | enthalpy of homolysis (kJ/mol) |
| --- | --- | --- |
| N-S | O=[S](=O)c1cccc(CO)c1 + [NH]CCO | 311 |
| C-N | [NH]S(=O)(=O)c1cccc(CO)c1 + [CH2]CO | 383 |
| C-C | [CH2]NS(=O)(=O)c1cccc(CO)c1 + [CH2]O | 353 |
| C-O | [CH2]CNS(=O)(=O)c1cccc(CO)c1 + [OH] | 403 |
| C-S | O=[S](=O)NCCO + OCc1c[c]ccc1 | 357 |
| C-C | O=S(=O)(NCCO)c1c[c]ccc1 + [CH2]O | 418 |
| C-O | [CH2]c1cccc(S(=O)(=O)NCCO)c1 + [OH] | 341 |
| N-H | O=S(=O)([N]CCO)c1cccc(CO)c1 + [H] | 425 |
| C-H | O=S(=O)(N[CH]CO)c1cccc(CO)c1 + [H] | 399 |
| C-H | O=S(=O)(NC[CH]O)c1cccc(CO)c1 + [H] | 390 |
| O-H | [O]CCNS(=O)(=O)c1cccc(CO)c1 + [H] | 445 |
| C-H | O=S(=O)(NCCO)c1[c]ccc(CO)c1 + [H] | 480 |
| C-H | O=S(=O)(NCCO)c1c[c]cc(CO)c1 + [H] | 473 |
| C-H | O=S(=O)(NCCO)c1cc[c]c(CO)c1 + [H] | 474 |
| C-H | O=S(=O)(NCCO)c1cccc([CH]O)c1 + [H] | 344 |
| O-H | [O]Cc1cccc(S(=O)(=O)NCCO)c1 + [H] | 439 |
| C-H | O=S(=O)(NCCO)c1[c]c(CO)ccc1 + [H] | 474 |

**CC1CCC(S(C)(=O)=O)CC1**

| bond | radicals formed | enthalpy of homolysis (kJ/mol) |
| --- | --- | --- |
| C-C | [CH3] + CS(=O)(=O)C1CC[CH]CC1 | 375 |
| C-S | CC1CC[CH]CC1 + C[S](=O)=O | 303 |
| C-S | CC1CCC([S](=O)=O)CC1 + [CH3] | 297 |
| C-H | [CH2]C1CCC(S(C)(=O)=O)CC1 + [H] | 426 |
| C-H | C[C]1CCC(S(C)(=O)=O)CC1 + [H] | 408 |
| C-H | CC1[CH]CC(S(C)(=O)=O)CC1 + [H] | 416 |
| C-H | CC1C[CH]C(S(C)(=O)=O)CC1 + [H] | 416 |
| C-H | CC1CC[C](S(C)(=O)=O)CC1 + [H] | 407 |
| C-H | [CH2]S(=O)(=O)C1CCC(C)CC1 + [H] | 436 |

**CSc1c(C(=O)Nc2ncc(F)c(F)n2)ccc2ncccc12**

| bond | radicals formed | enthalpy of homolysis (kJ/mol) |
| --- | --- | --- |
| C-S | [CH3] + O=C(Nc1ncc(F)c(F)n1)c1ccc2ncccc2c1[S] | 277 |
| C-S | C[S] + O=C(Nc1ncc(F)c(F)n1)c1[c]c2cccnc2cc1 | 352 |
| C-C | CSc1[c]ccc2ncccc12 + O=[C]Nc1ncc(F)c(F)n1 | 417 |
| C-N | CSc1c([C]=O)ccc2ncccc12 + [NH]c1ncc(F)c(F)n1 | 373 |
| C-N | CSc1c(C([NH])=O)ccc2ncccc12 + Fc1cn[c]nc1F | 458 |
| C-F | CSc1c(C(=O)Nc2nc[c]c(F)n2)ccc2ncccc12 + [F] | 516 |
| C-F | CSc1c(C(=O)Nc2n[c]c(F)cn2)ccc2ncccc12 + [F] | 518 |
| C-H | [CH2]Sc1c(C(=O)Nc2ncc(F)c(F)n2)ccc2ncccc12 + [H] | 398 |
| N-H | CSc1c(C(=O)[N]c2ncc(F)c(F)n2)ccc2ncccc12 + [H] | 428 |
| C-H | CSc1c(C(=O)Nc2n[c]c(F)c(F)n2)ccc2ncccc12 + [H] | 457 |
| C-H | CSc1c(C(=O)Nc2ncc(F)c(F)n2)[c]cc2ncccc12 + [H] | 474 |
| C-H | CSc1c(C(=O)Nc2ncc(F)c(F)n2)c[c]c2ncccc12 + [H] | 482 |
| C-H | CSc1c(C(=O)Nc2ncc(F)c(F)n2)ccc2n[c]ccc12 + [H] | 445 |
| C-H | CSc1c(C(=O)Nc2ncc(F)c(F)n2)ccc2nc[c]cc12 + [H] | 474 |
| C-H | CSc1c(C(=O)Nc2ncc(F)c(F)n2)ccc2ncc[c]c12 + [H] | 472 |

**CN(C)c1cc(O)no1**

| bond | radicals formed | enthalpy of homolysis (kJ/mol) |
| --- | --- | --- |
| C-N | [CH3] + C[N]c1cc(O)no1 | 290 |
| C-N | C[N]C + Oc1c[c]on1 | 444 |
| C-O | CN(C)c1c[c]no1 + [OH] | 489 |
| C-H | [CH2]N(C)c1cc(O)no1 + [H] | 388 |
| C-H | CN(C)c1[c]c(O)no1 + [H] | 512 |
| O-H | CN(C)c1cc([O])no1 + [H] | 377 |

**CON1CCC(OC(C)=O)CC1**

| bond | radicals formed | enthalpy of homolysis (kJ/mol) |
| --- | --- | --- |
| C-O | [CH3] + CC(=O)OC1CCN([O])CC1 | 228 |
| N-O | C[O] + CC(=O)OC1CC[N]CC1 | 233 |
| C-O | CON1CC[CH]CC1 + CC([O])=O | 379 |
| C-O | CON1CCC([O])CC1 + C[C]=O | 422 |
| C-C | CON1CCC(O[C]=O)CC1 + [CH3] | 393 |
| C-H | [CH2]ON1CCC(OC(C)=O)CC1 + [H] | 404 |
| C-H | CON1[CH]CC(OC(C)=O)CC1 + [H] | 399 |
| C-H | CON1C[CH]C(OC(C)=O)CC1 + [H] | 426 |
| C-H | CON1CC[C](OC(C)=O)CC1 + [H] | 417 |
| C-H | [CH2]C(=O)OC1CCN(OC)CC1 + [H] | 412 |

**NCc1nnc[nH]1**

| bond | radicals formed | enthalpy of homolysis (kJ/mol) |
| --- | --- | --- |
| C-N | [NH2] + [CH2]c1nnc[nH]1 | 323 |
| C-C | [CH2]N + [c]1nnc[nH]1 | 443 |
| N-H | [NH]Cc1nnc[nH]1 + [H] | 419 |
| C-H | N[CH]c1nnc[nH]1 + [H] | 346 |
| C-H | NCc1nn[c][nH]1 + [H] | 495 |
| N-H | NCC1=NN=C[N]1 + [H] | 430 |

**CC(=O)OCSSCc1ccc(C#N)cc1**

| bond | radicals formed | enthalpy of homolysis (kJ/mol) |
| --- | --- | --- |
| C-C | [CH3] + N#Cc1ccc(CSSCO[C]=O)cc1 | 397 |
| C-O | C[C]=O + N#Cc1ccc(CSSC[O])cc1 | 403 |
| C-O | CC([O])=O + [CH2]SSCc1ccc(C#N)cc1 | 347 |
| C-S | [CH2]OC(C)=O + N#Cc1ccc(CS[S])cc1 | 248 |
| S-S | CC(=O)OC[S] + N#Cc1ccc(C[S])cc1 | 283 |
| C-S | CC(=O)OCS[S] + [CH2]c1ccc(C#N)cc1 | 208 |
| C-C | [CH2]SSCOC(C)=O + N#Cc1cc[c]cc1 | 417 |
| C-C | CC(=O)OCSSCc1cc[c]cc1 + [C]#N | 560 |
| C-H | [CH2]C(=O)OCSSCc1ccc(C#N)cc1 + [H] | 413 |
| C-H | CC(=O)O[CH]SSCc1ccc(C#N)cc1 + [H] | 397 |
| C-H | CC(=O)OCSS[CH]c1ccc(C#N)cc1 + [H] | 359 |
| C-H | CC(=O)OCSSCc1[c]cc(C#N)cc1 + [H] | 476 |
| C-H | CC(=O)OCSSCc1c[c]c(C#N)cc1 + [H] | 479 |

**CCc1nc(F)cs1**

| bond | radicals formed | enthalpy of homolysis (kJ/mol) |
| --- | --- | --- |
| C-C | [CH3] + [CH2]c1nc(F)cs1 | 318 |
| C-C | [CH2]C + Fc1cs[c]n1 | 440 |
| C-F | CCc1n[c]cs1 + [F] | 533 |
| C-H | [CH2]Cc1nc(F)cs1 + [H] | 430 |
| C-H | C[CH]c1nc(F)cs1 + [H] | 353 |
| C-H | CCc1nc(F)[c]s1 + [H] | 505 |